## Conformers (computed, gas phase, atoms numbered as in the SMILES, hydrogens last, machine-learned potential, ±0.1 kcal/mol)

### CC(=O)C(=O)/C=C\[C@H](O)CN

| conformer | shape | relative energy (kcal/mol) |
| --- | --- | --- |
| 1 | C1-C2-C4-O5 8°; C2-C4-C6-C7 167°; C6-C7-C8-O9 -156°; C7-C8-O9-H18 -159°; C7-C8-C10-N11 173°; hydrogen bond O9-H···N11 2.16 Å | 0.00 |
| 2 | C1-C2-C4-O5 -4°; C2-C4-C6-C7 -165°; C6-C7-C8-O9 -70°; C7-C8-O9-H18 70°; C7-C8-C10-N11 60°; hydrogen bond O9-H···O5 1.97 Å | 1.07 |
| 3 | C1-C2-C4-O5 -26°; C2-C4-C6-C7 -50°; C6-C7-C8-O9 -20°; C7-C8-O9-H18 -86°; C7-C8-C10-N11 71°; hydrogen bond O9-H···N11 2.11 Å | 2.04 |
| 4 | C1-C2-C4-O5 4°; C2-C4-C6-C7 167°; C6-C7-C8-O9 -153°; C7-C8-O9-H18 74°; C7-C8-C10-N11 -179° | 2.43 |
| 5 | C1-C2-C4-O5 -4°; C2-C4-C6-C7 -175°; C6-C7-C8-O9 36°; C7-C8-O9-H18 -56°; C7-C8-C10-N11 -170°; hydrogen bond O9-H···O5 1.80 Å | 2.82 |

### CCC/N=C/CF

| conformer | shape | relative energy (kcal/mol) |
| --- | --- | --- |
| 1 | C1-C2-C3-N4 65°; C2-C3-N4-C5 -122°; N4-C5-C6-F7 -138° | 0.00 |
| 2 | C1-C2-C3-N4 -65°; C2-C3-N4-C5 119°; N4-C5-C6-F7 -139° | 0.06 |

### CCC/N=C\CF

| conformer | shape | relative energy (kcal/mol) |
| --- | --- | --- |
| 1 | C1-C2-C3-N4 68°; C2-C3-N4-C5 -117°; N4-C5-C6-F7 180° | 0.00 |
| 2 | C1-C2-C3-N4 65°; C2-C3-N4-C5 -169°; N4-C5-C6-F7 -178° | 0.03 |
| 3 | C1-C2-C3-N4 64°; C2-C3-N4-C5 179°; N4-C5-C6-F7 179° | 0.07 |
| 4 | C1-C2-C3-N4 178°; C2-C3-N4-C5 167°; N4-C5-C6-F7 179° | 0.31 |
| 5 | C1-C2-C3-N4 175°; C2-C3-N4-C5 104°; N4-C5-C6-F7 -177° | 0.41 |

### C[C@](O)(C#N)c1ccncc1

| conformer | shape | relative energy (kcal/mol) |
| --- | --- | --- |
| 1 | C1-C2-O3-H15 -179°; C1-C2-C6-C7 -84° | 0.00 |
| 2 | C1-C2-O3-H15 -55°; C1-C2-C6-C7 -97° | 0.90 |
| 3 | C1-C2-O3-H15 72°; C1-C2-C6-C7 6° | 3.17 |